**Electron affinities of radicals (calculated, isolated molecules, 298.15 K, machine-learned potential, ±0.02 eV)**

radical: anion; electron affinity (eV)
C=CCOC(=O)[CH]C=O: C=CCOC(=O)[CH-]C=O; 2.891
C=CC[CH]C(=O)C(O)CC#N: C=CC[CH-]C(=O)C(O)CC#N; 2.720
C=CCCC(=O)[C](O)CC#N: C=CCCC(=O)[C-](O)CC#N; 2.051
C=CCCC(=O)C([O])CC#N: C=CCCC(=O)C([O-])CC#N; 2.978
C=CCCC(=O)C(O)[CH]C#N: C=CCCC(=O)C(O)[CH-]C#N; 2.098
CO[C](N)C(=O)OCCl: CO[C-](N)C(=O)OCCl; 1.472
COC([NH])C(=O)OCCl: COC([NH-])C(=O)OCCl; 2.009